(CaS)6 clusters (from a machine-learned potential, ±0.5 kcal/mol), computed

isomer  shape    neighbours per atom  relative energy (kcal/mol)
A       compact  3.3                  0
B       compact  3.0                  15
C       compact  3.2                  61
D       round    3.5                  82
E       flat     2.7                  91
F       long     3.3                  95
G       long     3.3                  98

Isomer A (Å):
Ca (1.78, 2.16, -2.02); Ca (1.35, -1.53, 1.66); S (1.94, 0.31, -0.15); S (-2.24, 0.47, -0.48); Ca (-2.09, -1.39, 1.39); Ca (-0.10, -0.94, -1.64); S (-0.32, -2.93, 0.20); S (0.13, 0.90, -3.62); S (-0.43, -0.13, 2.99); S (0.02, 3.70, -0.83); Ca (-1.65, 2.30, -2.29); Ca (-0.20, 1.71, 1.01)

Neighbours:
Ca: 4 with 3 S, 2 with 4 S
S: 4 with 3 Ca, 2 with 4 Ca

Isomer B (Å):
12
Ca6S6
Ca      2.513      0.000      0.206
S       1.366      2.362      0.011
Ca     -1.255      2.190      0.180
S      -2.719      0.012     -0.019
Ca     -1.254     -2.165      0.188
S       1.365     -2.359      0.001
S       2.706     -0.004      2.877
Ca      1.237      2.173      2.680
S      -1.382      2.376      2.849
Ca     -2.524      0.014      2.653
S      -1.370     -2.344      2.859
Ca      1.251     -2.186      2.671

Neighbours:
Ca: 6 with 3 S
S: 6 with 3 Ca

Isomer C (Å):
12
Ca6S6
Ca     -0.548      3.172     -0.170
Ca     -1.366     -0.105     -0.808
Ca      1.022     -3.321      0.096
S       3.303     -2.651      0.882
Ca      2.069     -0.393      0.757
Ca      1.107      0.429     -3.440
S      -0.582      2.033     -2.550
S       1.225      2.080      1.450
S      -2.559      1.783      0.761
S       0.740     -1.547     -1.951
S      -0.482     -1.500      1.418
Ca     -0.886      0.852      2.515

Neighbours:
Ca: 3 with 3 S, 2 with 4 S, 1 with 2 S
S: 3 with 3 Ca, 2 with 4 Ca, 1 with 2 Ca


(LiMg)6 clusters (from a machine-learned potential, ±0.05 eV)

isomer,shape,relative energy (eV)
A,round,0.0
B,compact,0.1
C,round,0.1
D,round,0.2
E,round,0.3
F,compact,0.3

Isomer A (Å):
Mg (-1.18, -0.86, -1.14); Mg (0.94, -0.51, 0.95); Li (2.83, 1.79, 0.46); Li (-1.06, 1.15, -3.39); Li (0.81, 4.53, 0.53); Li (-1.58, 4.14, -1.83); Li (1.67, -0.31, -1.97); Mg (0.18, 1.98, -0.83); Li (-1.86, 0.41, 1.49); Mg (0.48, 2.11, 2.31); Mg (-2.95, 1.56, -1.07); Mg (-1.93, 3.38, 1.07)

Isomer B (Å):
12
Li6Mg6
Mg      0.647      2.284      1.455
Mg      2.609     -0.281      1.191
Mg      1.826      1.481     -1.261
Li      3.489      2.531      1.081
Mg      0.692     -1.404     -1.000
Li      1.193     -2.999      1.418
Li     -0.177      0.555     -3.203
Li      1.761      0.785      3.726
Mg     -1.286      0.898     -0.565
Li     -1.939     -2.051     -0.030
Li     -0.180      3.549     -1.216
Mg     -0.334     -0.625      1.981

Isomer C (Å):
Li (0.17, -1.01, 2.62); Li (-3.70, 0.54, -0.75); Mg (2.05, -0.60, 0.25); Mg (-0.81, 0.37, 0.12); Li (0.63, -1.27, -2.28); Mg (-2.24, -1.91, -1.76); Li (-1.40, 3.04, -0.75); Mg (-1.45, 0.80, -2.80); Mg (-2.66, -1.86, 1.21); Li (1.13, 2.03, 1.45); Mg (0.00, -2.81, 0.20); Li (1.24, 1.65, -1.64)


(ScF3)4 clusters (±0.05 eV)

isomer  shape      neighbours per atom  relative energy (eV)
A       flattened  2.5                  0.0
B       flattened  2.8                  0.2
C       round      2.5                  0.4
D       compact    2.9                  0.4
E       compact    2.4                  0.5
F       flattened  2.6                  0.6

Isomer A (Å):
16
Sc4F12
F       2.411      2.454      2.147
Sc     -1.111     -0.337      0.879
F       0.733      0.209      0.221
Sc     -0.293      3.408     -1.539
F      -0.587      1.571     -2.355
F      -0.451      1.142      2.112
F      -2.553      0.986      0.331
F      -1.436     -1.836      1.859
F      -1.527     -0.688     -1.081
F      -0.408      3.377      0.490
Sc      1.025      2.045      1.041
F       1.464      2.645     -0.854
F      -3.816      0.628     -2.808
F       0.036      4.907     -2.517
Sc     -2.432      1.029     -1.697
F      -2.295      3.049     -1.491

Neighbours:
F: 8 with 2 Sc, 4 with 1 Sc
Sc: 4 with 5 F

Isomer B (Å):
F -0.203 -0.063 -2.237
Sc 0.759 -0.914 1.641
F -0.529 3.828 2.041
F -2.324 -0.749 -1.168
Sc -1.658 1.150 -1.501
F -2.338 1.944 0.314
F -0.485 -3.218 -1.965
F -0.168 2.481 -0.827
F 1.703 -1.685 2.992
F -0.667 -2.147 1.006
Sc -0.540 2.271 1.099
F 1.399 -1.348 -0.174
F 0.617 1.037 2.259
Sc -0.506 -1.664 -1.025
F -0.524 0.241 0.318
F -2.599 1.937 -2.841

Neighbours:
F: 7 with 2 Sc, 4 with 1 Sc, 1 with 4 Sc
Sc: 2 with 5 F, 2 with 6 F

Isomer C (Å):
16
Sc4F12
F      -0.959     -1.460      0.810
Sc      0.366     -2.299     -0.490
F      -0.405      0.943     -3.799
F       1.256      1.059     -0.966
F      -2.860      0.791      2.256
F       0.375      0.083      2.399
F      -1.394      0.727     -0.683
F       1.277     -1.303     -2.021
F      -1.058     -1.595     -1.771
Sc      1.669      0.846      1.017
Sc     -1.324      0.473      1.337
F       0.590     -4.101     -0.375
Sc     -0.124      0.174     -2.176
F      -0.006      2.011      1.082
F       3.234      1.558      1.608
F       1.689     -1.132      0.528

Neighbours:
F: 8 with 2 Sc, 4 with 1 Sc
Sc: 4 with 5 F


(ZnO)8 clusters (machine-learned potential, ±0.5 kcal/mol)

isomer  shape    neighbours per atom  relative energy (kcal/mol)
A       compact  3.0                  0
B       compact  3.0                  1
C       round    2.5                  11
D       compact  2.8                  12
E       compact  2.8                  13
F       round    2.6                  19
G       round    2.5                  20

Isomer A (Å):
atom,x,y,z
Zn,-1.765,0.555,2.315
Zn,-1.848,-0.583,-0.660
Zn,1.881,0.048,-0.196
O,1.433,1.605,0.713
Zn,-0.046,0.214,-2.423
O,-1.003,-1.529,-2.075
Zn,0.651,-2.012,-1.305
Zn,0.683,1.381,2.437
O,-1.943,-0.935,1.161
O,1.681,-0.433,-2.023
Zn,-0.065,-1.384,1.737
Zn,-0.448,2.057,0.146
O,-1.216,1.214,-1.320
O,1.247,-1.744,0.472
O,-0.095,-0.163,3.192
O,-1.061,2.263,1.932

Neighbours:
O: 8 with 3 Zn
Zn: 8 with 3 O

Isomer B (Å):
16
Zn8O8
Zn     -2.202      0.069      2.116
Zn      1.082      0.871     -1.025
O      -0.691      0.254     -2.015
Zn     -0.803     -2.643      1.299
Zn      0.158     -0.824      3.011
Zn     -0.148     -1.446     -1.553
O      -2.335      1.466      0.921
O       1.081     -2.174      2.159
Zn      1.610     -1.893      0.416
Zn     -0.369      1.940      1.570
O       0.236      2.252     -0.143
O       1.821     -0.817     -1.066
Zn     -1.549      1.267     -0.735
O      -0.094     -2.873     -0.387
O      -1.737     -1.662      2.550
O      -0.503      0.896      3.083

Neighbours:
O: 8 with 3 Zn
Zn: 8 with 3 O

Isomer C (Å):
atom,x,y,z
O,1.108,1.699,3.360
Zn,0.928,0.379,-0.686
Zn,0.756,2.116,1.652
O,4.183,0.788,2.168
Zn,-0.869,-1.085,1.240
O,0.529,2.060,-0.087
Zn,2.808,0.731,3.373
O,-0.011,-1.302,-0.319
Zn,3.627,0.140,0.635
O,1.911,-0.834,4.137
Zn,1.717,-2.126,0.084
O,2.214,-3.152,1.514
Zn,0.192,0.006,3.728
O,-1.278,-0.701,2.902
Zn,2.133,-2.178,2.971
O,2.637,-0.573,-0.679

Neighbours:
O: 4 with 3 Zn, 4 with 2 Zn
Zn: 4 with 3 O, 4 with 2 O


Al2S3 clusters (±0.5 kcal/mol)

| isomer | shape | neighbours per atom | relative energy (kcal/mol) |
| --- | --- | --- | --- |
| A | flat | 2.0 | 0 |
| B | flat | 2.0 | 2 |
| C | flat | 1.6 | 7 |
| D | compact | 2.8 | 9 |
| E | flat | 2.0 | 13 |
| F | flat | 2.0 | 19 |
| G | compact | 2.4 | 22 |

Isomer A (Å):
5
Al2S3
Al      0.474      0.101      1.992
S       2.137      1.122      1.033
S       0.587     -1.382      3.560
Al      0.341      1.925      0.025
S      -1.319      0.870      1.034

Neighbours:
Al: 1 with 3 S, 1 with 2 S
S: 2 with 2 Al, 1 with 1 Al

Isomer B (Å):
5
Al2S3
Al      0.842     -0.235      0.927
S       2.626      0.955     -0.116
S       0.709     -2.133      1.590
Al      1.013      2.237      0.065
S      -0.736      1.553      0.930

Neighbours:
Al: 1 with 3 S, 1 with 2 S
S: 2 with 2 Al, 1 with 1 Al

Isomer C (Å):
5
Al2S3
S       0.202      3.134      1.307
Al     -0.700      1.401      0.910
S      -1.702     -0.464      0.492
Al     -0.556     -1.074     -1.232
S       0.494     -1.667     -2.819

Neighbours:
Al: 2 with 2 S
S: 2 with 1 Al, 1 with 2 Al


MgF2 clusters by size (errors not measured)

| units | shape | neighbours per atom | binding energy per unit, from single units (kcal/mol) |
| --- | --- | --- | --- |
| 2 | flat | 2.0 | 30.7 |
| 3 | long | 2.2 | 41.5 |
| 4 | long | 2.7 | 49.5 |
| 5 | compact | 2.8 | 54.2 |